Geometry and vibrations, computed (gas phase, Å, at the energy minimum)

**NCc1nc(/C=N/O)oc1C(=O)Oc1ccccn1, C11H10N4O4**

Harmonic vibrations (cm^-1): 11, 31, 42, 46, 56, 70, 102, 135, 156, 176, 202, 217, 259, 288, 330, 370, 393, 418, 430, 438, 458, 471, 516, 548, 623, 633, 655, 722, 746, 759, 769, 786, 843, 857, 881, 897, 903, 917, 946, 982, 1002, 1010, 1012, 1029, 1065, 1083, 1112, 1121, 1163, 1165, 1190, 1250, 1268, 1288, 1314, 1327, 1341, 1376, 1401, 1409, 1442, 1467, 1495, 1508, 1580, 1626, 1641, 1647, 1670, 1684, 1785, 3065, 3142, 3171, 3188, 3200, 3218, 3228, 3500, 3585, 3831
Zero-point energy: 133.9 kcal/mol
Entropy at 298.15 K (vibrations below 60 cm^-1 counted as 60): 564.7 J/(mol K)
Rotational constants (GHz): 0.538, 0.201, 0.153

29
C11H10N4O4
N -4.2288 -1.0693 0.7641
C -3.2927 0.0399 0.9099
C -1.9226 -0.3788 1.3389
N -1.7366 -1.1129 2.4971
C -0.4534 -1.3185 2.5534
C 0.2237 -2.0545 3.6019
N 1.4880 -2.2257 3.5424
O 1.9265 -2.9532 4.6372
O 0.2482 -0.7900 1.5391
C -0.7041 -0.1875 0.7601
C -0.3087 0.5114 -0.4610
O -1.0882 1.0530 -1.2001
O 1.0292 0.4660 -0.6399
C 1.5362 1.1139 -1.7618
C 1.2135 0.6559 -3.0330
C 1.8074 1.3014 -4.1037
C 2.6848 2.3528 -3.8552
C 2.9265 2.7129 -2.5395
N 2.3565 2.1027 -1.4918
H -3.9119 -1.6940 0.0341
H -4.2485 -1.6099 1.6195
H -3.2241 0.5836 -0.0279
H -3.6907 0.7227 1.6611
H -0.3845 -2.4410 4.4113
H 2.8729 -3.0156 4.4859
H 0.5220 -0.1613 -3.1642
H 1.5892 0.9904 -5.1151
H 3.1694 2.8815 -4.6619
H 3.6007 3.5239 -2.3009

**NCc1nc(CCCO)cc([C@H](O)n2cnc(NCCO)n2)n1, C13H21N7O3**

Harmonic vibrations (cm^-1): 13, 24, 33, 46, 60, 72, 79, 84, 100, 114, 118, 130, 138, 183, 194, 202, 227, 235, 259, 272, 306, 311, 327, 359, 379, 399, 433, 445, 472, 486, 531, 544, 561, 570, 595, 618, 643, 660, 690, 727, 743, 761, 773, 812, 837, 853, 873, 876, 898, 905, 933, 973, 978, 1000, 1017, 1030, 1044, 1059, 1084, 1088, 1101, 1103, 1116, 1122, 1136, 1144, 1165, 1166, 1194, 1215, 1219, 1260, 1263, 1275, 1288, 1300, 1303, 1332, 1346, 1349, 1368, 1377, 1386, 1393, 1401, 1406, 1408, 1426, 1432, 1442, 1470, 1471, 1475, 1480, 1487, 1490, 1503, 1504, 1507, 1523, 1572, 1603, 1626, 1640, 1684, 3010, 3013, 3020, 3023, 3038, 3066, 3067, 3082, 3087, 3093, 3102, 3105, 3128, 3209, 3261, 3470, 3565, 3610, 3634, 3656, 3845
Zero-point energy: 229.8 kcal/mol
Entropy at 298.15 K (vibrations below 60 cm^-1 counted as 60): 670.0 J/(mol K)
Rotational constants (GHz): 0.286, 0.165, 0.141

44
C13H21N7O3
N 2.9881 -0.7576 2.4904
C 2.6265 -1.9252 1.6968
C 1.3226 -1.7516 0.9636
N 0.2152 -1.6999 1.7051
C -0.9447 -1.4614 1.0839
C -2.1596 -1.4265 1.9665
C -3.4945 -1.2836 1.2542
C -4.6440 -1.2844 2.2459
O -5.9048 -1.1172 1.6208
C -0.9896 -1.2521 -0.2919
C 0.2119 -1.3337 -0.9714
C 0.3286 -1.0653 -2.4621
O 1.4857 -1.6153 -2.9829
N 0.2792 0.3772 -2.6490
C -0.2374 1.1021 -3.6498
N 0.0669 2.3783 -3.5208
C 0.8245 2.3845 -2.3860
N 1.3971 3.5238 -1.8978
C 1.7718 3.6273 -0.4918
C 3.0021 2.8107 -0.0973
O 2.7099 1.4938 0.3253
N 0.9871 1.1985 -1.8218
N 1.3641 -1.6004 -0.3656
H 2.2588 -0.5813 3.1697
H 3.0382 0.0607 1.8908
H 3.4109 -2.1187 0.9689
H 2.5452 -2.7875 2.3577
H -2.0199 -0.6051 2.6741
H -2.1436 -2.3378 2.5684
H -3.6311 -2.1069 0.5465
H -3.5348 -0.3551 0.6820
H -4.5426 -0.4445 2.9320
H -4.6232 -2.2007 2.8441
H -6.0851 -1.8969 1.0929
H -1.9109 -1.0294 -0.8092
H -0.5280 -1.4674 -3.0030
H 2.1011 -1.6874 -2.2356
H -0.8272 0.6677 -4.4388
H 0.9931 4.3499 -2.3036
H 0.9454 3.3392 0.1663
H 1.9923 4.6796 -0.3201
H 3.7104 2.8143 -0.9311
H 3.4779 3.2962 0.7537
H 2.1662 1.0892 -0.3701

**NCc1nc(CCO)oc1[C@H](CNN)C(=O)c1ccccc1, C15H20N4O3**

Harmonic vibrations (cm^-1): 15, 29, 32, 43, 62, 69, 80, 101, 115, 126, 143, 161, 169, 180, 197, 210, 262, 275, 285, 309, 326, 332, 348, 405, 408, 435, 459, 464, 531, 548, 582, 606, 624, 637, 674, 698, 704, 733, 752, 759, 802, 836, 862, 870, 875, 890, 908, 942, 945, 955, 994, 1000, 1015, 1017, 1018, 1026, 1050, 1078, 1101, 1107, 1108, 1118, 1118, 1129, 1150, 1176, 1184, 1201, 1211, 1224, 1231, 1246, 1277, 1285, 1290, 1327, 1331, 1345, 1353, 1368, 1392, 1396, 1399, 1405, 1420, 1453, 1479, 1483, 1494, 1501, 1513, 1519, 1530, 1616, 1628, 1647, 1660, 1668, 1674, 1728, 2994, 3023, 3046, 3056, 3058, 3092, 3108, 3109, 3110, 3186, 3194, 3202, 3210, 3214, 3454, 3495, 3500, 3579, 3589, 3749
Zero-point energy: 219.3 kcal/mol
Entropy at 298.15 K (vibrations below 60 cm^-1 counted as 60): 643.7 J/(mol K)
Rotational constants (GHz): 0.307, 0.210, 0.156

42
C15H20N4O3
N 1.0225 0.7515 -2.8894
C 0.2998 1.4290 -1.8170
C 0.7435 1.1332 -0.4130
N 1.3321 2.1226 0.3798
C 1.6037 1.5444 1.5045
C 2.2224 2.1497 2.7127
C 2.7729 3.5374 2.4113
O 1.7649 4.4395 2.0136
O 1.2469 0.2420 1.5462
C 0.6942 -0.0118 0.3110
C 0.2445 -1.4094 0.0581
C 1.3957 -2.2871 -0.4265
N 0.9679 -3.6728 -0.5134
N 2.1091 -4.5025 -0.7555
C -0.9218 -1.3940 -0.9255
O -0.7745 -1.8243 -2.0550
C -2.2252 -0.8206 -0.4883
C -2.4458 -0.3721 0.8156
C -3.6764 0.1690 1.1676
C -4.6899 0.2676 0.2211
C -4.4755 -0.1785 -1.0808
C -3.2492 -0.7210 -1.4339
H 0.8203 -0.2401 -2.8776
H 2.0201 0.8601 -2.7639
H 0.3972 2.5045 -1.9554
H -0.7586 1.1920 -1.9323
H 1.4720 2.2160 3.5029
H 3.0192 1.4957 3.0714
H 3.2219 3.9477 3.3133
H 3.5526 3.4607 1.6482
H 1.4094 4.0907 1.1874
H -0.1177 -1.8272 1.0008
H 2.2014 -2.2408 0.3036
H 1.7792 -1.8942 -1.3760
H 0.3105 -3.7527 -1.2804
H 1.8877 -5.4269 -0.4146
H 2.2984 -4.5777 -1.7498
H -1.6649 -0.4352 1.5597
H -3.8417 0.5151 2.1776
H -5.6449 0.6922 0.4965
H -5.2632 -0.1009 -1.8162
H -3.0608 -1.0709 -2.4387

**NCc1nc(Cl)nc(Cl)c1NN, C5H7Cl2N5**

Harmonic vibrations (cm^-1): 57, 91, 100, 140, 185, 208, 218, 262, 276, 298, 352, 397, 399, 424, 490, 537, 589, 639, 696, 713, 797, 811, 854, 899, 910, 962, 1022, 1104, 1114, 1150, 1227, 1261, 1271, 1320, 1361, 1381, 1398, 1428, 1491, 1500, 1585, 1606, 1654, 1683, 3080, 3136, 3465, 3496, 3537, 3578, 3586
Zero-point energy: 86.8 kcal/mol
Entropy at 298.15 K (vibrations below 60 cm^-1 counted as 60): 448.6 J/(mol K)
Rotational constants (GHz): 0.809, 0.613, 0.363

19
C5H7Cl2N5
N 0.1072 2.2193 -1.2105
C -0.5869 0.9512 -1.4036
C 0.1113 -0.2251 -0.7743
N 1.0904 -0.7794 -1.4966
C 1.7074 -1.8206 -0.9667
Cl 2.9741 -2.5192 -1.9017
N 1.4564 -2.4020 0.1954
C 0.5027 -1.8328 0.9081
Cl 0.1383 -2.5751 2.4295
C -0.2180 -0.7108 0.5009
N -1.2526 -0.1550 1.2643
N -1.0552 1.2296 1.5549
H 0.1851 2.3947 -0.2167
H 1.0444 2.1524 -1.5872
H -1.5940 1.0369 -1.0032
H -0.6542 0.7517 -2.4712
H -1.4146 -0.7048 2.0967
H -0.5734 1.3348 2.4412
H -1.9683 1.6540 1.6407

**NCc1nc(Cl)no1, C3H4ClN3O**

Harmonic vibrations (cm^-1): 37, 151, 152, 242, 334, 337, 441, 511, 646, 718, 733, 912, 914, 926, 1002, 1046, 1149, 1203, 1249, 1306, 1398, 1407, 1480, 1508, 1616, 1682, 3063, 3105, 3517, 3596
Zero-point energy: 52.0 kcal/mol
Entropy at 298.15 K (vibrations below 60 cm^-1 counted as 60): 362.6 J/(mol K)
Rotational constants (GHz): 4.372, 1.003, 0.823

12
C3H4ClN3O
N 0.9335 -1.7114 0.9260
C -0.3120 -1.3163 0.3091
C -0.3544 0.1013 -0.1733
N 0.5753 1.0008 -0.0869
C -0.0356 2.0711 -0.6842
Cl 0.7297 3.5696 -0.8638
N -1.2490 1.8760 -1.1144
O -1.4699 0.5325 -0.7682
H 1.1416 -1.1043 1.7074
H 1.6966 -1.5968 0.2726
H -1.1313 -1.4552 1.0148
H -0.5247 -1.9672 -0.5389